Calculated dissociation curves (gas phase, molecules kept rigid in the shapes that they have in contact, zero with the same shapes far apart, machine-learned potential, ±0.004 eV)

N#C/C=C/CCl and Cl, N···Cl:

distance (Å)	interaction energy (eV)
2.91	-0.100
3.11	-0.210
3.31	-0.234
3.51	-0.220
3.71	-0.194
4.01	-0.151
4.31	-0.115
4.81	-0.075
5.31	-0.050
6.31	-0.026
7.31	-0.015
9.31	-0.007

C#CC#CC and CNC, C···N:

distance (Å)	interaction energy (eV)
2.91	-0.088
3.11	-0.159
3.31	-0.176
3.51	-0.166
3.71	-0.147
4.01	-0.114
4.31	-0.085
4.81	-0.052
5.31	-0.033
6.31	-0.015
7.31	-0.008
9.31	-0.003

Oc1ccccn1 and O=CC=O, N···C:

distance (Å)	interaction energy (eV)
2.21	-0.198
2.41	-0.351
2.61	-0.386
2.81	-0.364
3.01	-0.319
3.31	-0.243
3.61	-0.178
4.11	-0.103
4.61	-0.060
5.61	-0.022
6.61	-0.009
8.61	-0.002